Geometry (calculated, isolated molecules, Å, at the energy minimum):

21
C10H8N2S
H -1.8574 -0.3092 -0.2123
C 1.1998 -2.2842 1.7074
S -2.6925 3.3654 -2.7108
C 3.0703 -0.8585 1.2071
H 4.1223 -0.6252 1.2878
H 3.2083 -2.6508 2.3807
C 0.0288 0.6313 -0.3950
C -2.0557 1.4893 -1.3867
H -4.1066 0.6158 -1.2799
C 0.8634 -0.2939 0.3699
C 2.5584 -1.9951 1.8194
C 0.3614 -1.4444 0.9913
H 0.7955 -3.1670 2.1822
N -1.5089 2.5646 -1.9472
N -3.9446 2.3867 -2.3643
H 2.6284 0.8683 0.0133
H -0.6895 -1.6868 0.9174
C -3.4557 1.4011 -1.6344
H 0.5370 1.4877 -0.8235
C 2.2283 -0.0172 0.4896
C -1.2910 0.5219 -0.6120

Structure: C(=C\c1cnsn1)/c1ccccc1

19
C8H7N3O
H -0.3662 3.3359 3.0307
C 0.1134 -3.4301 -2.1391
C -0.1629 -0.8420 0.2185
H 0.2954 -3.9193 -3.0790
C 0.1080 1.5887 0.4022
C 0.3936 2.8471 -0.0662
H 0.6947 3.2010 -1.0349
O -0.2689 -4.2163 -1.1099
C 0.1417 0.3412 -0.3348
C -0.1361 -2.0895 -0.5140
H 0.3399 4.6840 1.0071
H -0.4463 -0.8801 1.2624
C -0.1626 2.9193 2.0595
H -0.7333 -3.7488 0.8706
C -0.4255 -3.3388 -0.0719
N 0.2166 3.6890 1.0042
N 0.2127 -2.1773 -1.8666
H 0.4248 0.3817 -1.3790
N -0.2391 1.6542 1.7402

Structure: C(=C\c1cocn1)/c1c[nH]cn1